Effects of one substituent, computed (isolated molecules, 298.15 K, ±0.6 kcal/mol)

Addition of hydrogen cyanide to the carbonyl group with C#N

substituent        molecule           product                reaction enthalpy (kcal/mol)
acetoxy            CC(=O)OC(O)C(C)=O  CC(=O)OC(O)C(C)(O)C#N  -13.8
methoxymethyl      COCC(O)C(C)=O      COCC(O)C(C)(O)C#N      -13.1
methyl             CC(=O)C(C)O        CC(O)C(C)(O)C#N        -11.8
cyclopropyl        CC(=O)C(O)C1CC1    CC(O)(C#N)C(O)C1CC1    -10.4
carboxy            CC(=O)C(O)C(=O)O   CC(O)(C#N)C(O)C(=O)O   -9.5
cyano              CC(=O)C(O)C#N      CC(O)(C#N)C(O)C#N      -9.0
bromo              CC(=O)C(O)Br       CC(O)(C#N)C(O)Br       -7.7
dimethylphosphino  CC(=O)C(O)P(C)C    CP(C)C(O)C(C)(O)C#N    -7.7

Bond dissociation enthalpy

substituent     molecule       product                bond dissociation enthalpy (kcal/mol)
H               C#CCBC         C#CC[B]C + [H]         104.5
dihydroxyboryl  C#CCBCB(O)O    C#CC[B]CB(O)O + [H]    104.7
acetyl          C#CCBCC(C)=O   C#CC[B]CC(C)=O + [H]   104.9
fluoro          C#CCBCF        C#CC[B]CF + [H]        105.4
cyano           C#CCBCC#N      C#CC[B]CC#N + [H]      105.7
2-furyl         C#CCBCc1ccco1  C#CC[B]Cc1ccco1 + [H]  105.7

substituent      molecule                 product                           bond dissociation enthalpy (kcal/mol)
ethynyl          C#CCCCCc1ccccc1          C#C[CH]CCCc1ccccc1 + [H]          88.6
formyl           O=CCCCCc1ccccc1          O=C[CH]CCCc1ccccc1 + [H]          90.4
mercapto         SCCCCc1ccccc1            S[CH]CCCc1ccccc1 + [H]            93.0
carbamoyl        NC(=O)CCCCc1ccccc1       NC(=O)[CH]CCCc1ccccc1 + [H]       94.4
hydroxy          OCCCCc1ccccc1            O[CH]CCCc1ccccc1 + [H]            95.0
benzyl           c1ccc(CCCCCc2ccccc2)cc1  [CH](CCCc1ccccc1)Cc1ccccc1 + [H]  97.0
hydroxymethyl    OCCCCCc1ccccc1           OC[CH]CCCc1ccccc1 + [H]           98.4
trifluoromethyl  FC(F)(F)CCCCc1ccccc1     FC(F)(F)[CH]CCCc1ccccc1 + [H]     101.9